Calculated geometry (gas phase, Å, at the energy minimum)

32
C10H16ClNO4
H -1.417 1.074 -0.429
C -0.745 -0.440 0.924
H -2.625 0.281 1.696
C 2.811 0.141 -2.536
H -3.726 -1.917 -0.963
Cl -4.206 0.332 -0.528
H 2.054 1.431 1.348
H 3.165 -0.844 -2.229
N 0.755 -0.174 2.835
H -0.209 -1.391 0.861
O -2.905 -1.559 0.807
H -0.529 1.304 2.191
H -1.998 -1.136 2.552
H -1.329 -1.805 -1.385
O 1.863 -0.653 2.653
C 1.449 0.375 -0.423
H 1.924 0.004 -3.150
H -2.082 -0.452 -2.239
O 0.271 0.186 -1.214
C 2.496 1.000 -1.320
C 1.140 1.231 0.793
H 2.139 1.984 -1.634
H 1.811 -0.603 -0.086
H 0.739 2.187 0.452
C 0.107 0.570 1.699
O 0.096 -0.292 3.857
C -3.132 -1.143 -0.491
C -2.101 -0.672 1.576
C -1.854 -0.856 -1.255
C -0.946 0.085 -0.490
H 3.586 0.600 -3.147
H 3.399 1.155 -0.726
SMILES: CC[C@H]1C[C@H]([N+](=O)[O-])[C@H]2CO[C@@H](Cl)C[C@@H]2O1